## Conformers of C=CCC[C@H](CN)c1ccc(C(F)(F)F)cc1, computed (isolated molecules, atoms numbered as in the SMILES, hydrogens last, ±0.004 eV)

conformer: shape | ΔE (eV)
- 1: C1-C2-C3-C4 -118°; C2-C3-C4-C5 179°; C3-C4-C5-C6 -176°; C4-C5-C6-N7 173°; C5-C6-N7-H28 -176° | 0.000
- 2: C1-C2-C3-C4 -122°; C2-C3-C4-C5 62°; C3-C4-C5-C6 -179°; C4-C5-C6-N7 62°; C5-C6-N7-H28 -78° | 0.017
- 3: C1-C2-C3-C4 -118°; C2-C3-C4-C5 62°; C3-C4-C5-C6 -174°; C4-C5-C6-N7 -64°; C5-C6-N7-H28 60° | 0.026
- 4: C1-C2-C3-C4 122°; C2-C3-C4-C5 -58°; C3-C4-C5-C6 -62°; C4-C5-C6-N7 -179°; C5-C6-N7-H28 -62° | 0.034
- 5: C1-C2-C3-C4 118°; C2-C3-C4-C5 177°; C3-C4-C5-C6 -178°; C4-C5-C6-N7 62°; C5-C6-N7-H28 -77° | 0.040